Computed geometry and vibrations of C=C(C)/C=C/C=C\C=C/c1ccncc1, C14H15N (gas phase, Å, at the energy minimum):

Harmonic vibrations (cm^-1): 22, 38, 46, 70, 93, 165, 180, 197, 213, 221, 240, 333, 358, 388, 407, 445, 482, 512, 532, 576, 614, 675, 703, 725, 757, 773, 812, 818, 861, 867, 881, 892, 909, 967, 983, 992, 1000, 1004, 1007, 1015, 1026, 1043, 1068, 1091, 1108, 1153, 1217, 1229, 1243, 1258, 1286, 1297, 1330, 1352, 1361, 1400, 1414, 1440, 1446, 1479, 1490, 1506, 1529, 1587, 1607, 1643, 1657, 1663, 1675, 3035, 3097, 3134, 3142, 3147, 3153, 3156, 3171, 3173, 3175, 3185, 3191, 3192, 3205, 3239
Zero-point energy: 6.805 eV
Entropy at 298.15 K (vibrations below 60 cm^-1 counted as 60): 504.1 J/(mol K)
Rotational constants (GHz): 2.382, 0.171, 0.163

30
C=C(C)/C=C/C=C\C=C/c1ccncc1 C14H15N
H 3.028 -5.765 -1.194
H -0.004 -3.666 -1.229
C -1.656 3.970 1.681
H -1.553 2.385 -1.293
H -1.163 4.052 2.641
C -0.806 0.071 -0.016
H -3.496 3.868 -1.626
H 1.561 -1.365 0.036
H 3.582 -2.363 -0.745
H 1.082 0.468 0.968
C -1.881 3.029 -0.491
C -0.555 -1.186 -0.451
C -0.042 2.207 1.028
C 0.147 0.921 0.666
H 4.168 -3.944 -0.218
H 0.726 2.675 1.632
C 2.097 -3.914 -0.760
C -1.203 3.053 0.730
C 3.321 -3.263 -0.187
C 0.857 -3.154 -0.810
C 0.707 -1.885 -0.378
C -2.964 3.877 -0.683
H -1.807 0.459 -0.151
H -3.117 5.476 2.128
H -1.373 -1.734 -0.905
N -3.415 4.736 0.234
C -2.752 4.770 1.394
H 3.155 -2.967 0.850
C 2.123 -5.175 -1.220
H 1.235 -5.637 -1.631